# Geometry and vibrations of C=CO[C@@H](/C=C/Cc1ccccc1)C(=C)C, C15H18O, computed (gas phase, Å, at the energy minimum)

34
C15H18O
C -2.12 3.96 -0.95
C -0.89 3.65 -1.36
O -0.19 2.51 -1.15
C -0.83 1.48 -0.42
C -0.03 0.22 -0.58
C 1.11 0.12 -1.25
C 1.93 -1.14 -1.39
C 1.39 -2.31 -0.61
C 0.51 -3.22 -1.19
C -0.02 -4.27 -0.46
C 0.33 -4.43 0.88
C 1.22 -3.53 1.47
C 1.74 -2.48 0.73
C -0.95 1.81 1.05
C -2.05 1.47 1.73
C 0.23 2.47 1.68
H -2.51 4.92 -1.23
H -2.73 3.30 -0.35
H -0.29 4.34 -1.94
H -1.83 1.32 -0.83
H -0.44 -0.64 -0.06
H 1.50 1.00 -1.75
H 1.98 -1.40 -2.46
H 2.95 -0.93 -1.09
H 0.23 -3.09 -2.23
H -0.70 -4.97 -0.92
H -0.07 -5.25 1.45
H 1.50 -3.65 2.51
H 2.43 -1.78 1.19
H -2.13 1.63 2.80
H -2.89 1.00 1.24
H 0.09 2.57 2.76
H 1.14 1.90 1.50
H 0.39 3.47 1.26

Vibrational wavenumbers, cm⁻¹: 20, 28, 45, 63, 67, 113, 130, 160, 180, 189, 213, 248, 284, 297, 336, 370, 410, 412, 488, 512, 531, 599, 624, 629, 685, 711, 714, 735, 767, 773, 830, 838, 855, 859, 915, 930, 943, 957, 986, 986, 991, 1000, 1004, 1008, 1019, 1037, 1043, 1052, 1072, 1099, 1117, 1171, 1198, 1204, 1234, 1240, 1280, 1303, 1318, 1333, 1334, 1354, 1362, 1368, 1374, 1411, 1448, 1453, 1484, 1484, 1488, 1498, 1534, 1633, 1655, 1678, 1704, 1722, 3010, 3024, 3036, 3059, 3101, 3131, 3137, 3166, 3169, 3170, 3175, 3181, 3185, 3195, 3201, 3206, 3226, 3280
Zero-point energy: 181.3 kcal/mol
Entropy at 298.15 K (vibrations below 60 cm^-1 counted as 60): 538.3 J/(mol K)
Rotational constants (GHz): 1.033, 0.257, 0.238